Calculated positions (bohr) and forces (hartree/bohr, ±0.00018), distorted molecules. Atoms in the order of the SMILES, hydrogens last

# O=C(O)/C=N/C(=O)Cc1ccc(F)cc1

Energy above the relaxed shape: 0.0790 hartree

23
positions, forces
O -2.078 6.506 -2.802 0.0841 -0.1022 -0.0488
C -0.517 4.587 -3.933 -0.1595 0.2032 0.1649
O -0.667 4.481 -6.224 0.0247 -0.0392 -0.0896
C 0.864 3.200 -2.174 0.0285 -0.0313 0.0076
N 2.151 1.506 -3.278 0.0193 -0.0222 0.0019
C 3.718 -0.119 -1.831 -0.0002 -0.0030 -0.0014
O 5.828 0.483 -1.240 0.0005 0.0007 0.0005
C 2.491 -2.620 -1.188 0.0004 0.0007 0.0005
C 0.483 -2.195 0.795 -0.0003 -0.0001 -0.0001
C 1.185 -1.505 3.242 0.0006 0.0002 0.0002
C -0.629 -1.009 5.073 -0.0001 -0.0001 -0.0003
C -3.152 -1.213 4.415 -0.0005 0.0000 0.0005
F -4.913 -0.742 6.174 0.0003 -0.0001 -0.0004
C -3.919 -1.891 2.012 0.0005 0.0000 0.0000
C -2.074 -2.376 0.202 -0.0002 0.0002 0.0000
H 0.516 3.107 -6.489 0.0073 -0.0119 -0.0295
H 0.841 3.531 -0.143 -0.0053 0.0054 -0.0059
H 1.654 -3.425 -2.886 -0.0001 -0.0001 -0.0003
H 3.974 -3.867 -0.503 0.0002 -0.0003 0.0001
H 3.169 -1.348 3.718 -0.0003 0.0000 -0.0001
H -0.118 -0.476 6.974 0.0001 0.0000 0.0002
H -5.907 -2.028 1.582 -0.0003 0.0001 -0.0001
H -2.641 -2.901 -1.691 0.0000 -0.0001 0.0001

# COC(=O)C(=C=O)CC1CC1

Energy above the relaxed shape: 0.1369 hartree

21
positions, forces
C -6.573 1.287 3.905 -0.0698 -0.1006 -0.0157
O -4.468 -0.226 3.111 0.0321 0.0034 -0.0337
C -2.975 1.032 1.361 -0.0575 0.1726 0.0212
O -3.558 3.435 0.868 0.0125 -0.1001 0.0077
C -0.592 0.242 0.668 0.0012 -0.1120 0.0332
C -0.432 -2.217 1.533 0.0105 0.0937 -0.0501
O -0.036 -4.259 1.834 0.0106 -0.0855 0.0286
C 1.384 1.189 -1.050 -0.0013 0.0821 -0.0022
C 3.933 -0.200 -1.142 -0.1142 0.0174 -0.1675
C 3.770 -2.462 -3.041 0.0131 0.0438 0.0048
C 5.403 0.009 -3.632 -0.0431 -0.0496 0.0562
H -7.848 -0.594 5.043 0.0361 0.0666 -0.0265
H -5.977 2.708 5.180 -0.0028 0.0176 0.0046
H -7.825 1.675 2.129 0.0266 0.0085 0.0410
H 1.534 3.291 -0.170 0.0063 -0.0396 -0.0300
H 0.464 1.407 -2.976 0.0173 -0.0010 0.0193
H 4.570 -0.429 0.501 0.0689 -0.0235 0.1266
H 2.048 -2.841 -4.219 0.0200 0.0081 0.0187
H 4.714 -4.011 -2.190 0.0098 -0.0176 -0.0090
H 7.342 -0.045 -3.341 0.0319 -0.0037 -0.0062
H 4.614 1.211 -4.968 -0.0080 0.0195 -0.0212

# CC#C[C@H]1C=C(S)C1

Energy above the relaxed shape: 0.0054 hartree

16
positions, forces
C 1.209 -3.695 -5.244 0.0553 0.0390 0.0059
C 1.178 -2.380 -2.819 0.0010 0.0007 0.0002
C 1.160 -1.297 -0.813 0.0001 0.0004 0.0009
C 1.115 0.044 1.592 -0.0003 0.0001 -0.0003
C 0.678 2.885 1.484 0.0005 0.0001 -0.0003
C -1.475 2.765 2.815 -0.0006 0.0006 0.0002
S -3.727 4.875 3.955 0.0001 -0.0005 0.0001
C -1.436 -0.074 3.108 0.0000 -0.0002 -0.0006
H 1.223 -2.354 -6.803 0.0013 0.0008 0.0002
H 2.879 -4.886 -5.406 0.0009 0.0011 0.0000
H -0.320 -4.795 -5.429 -0.0584 -0.0420 -0.0069
H 2.732 -0.504 2.746 0.0001 -0.0001 0.0001
H 1.744 4.398 0.625 -0.0002 -0.0003 0.0002
H -2.627 6.966 3.057 0.0002 0.0002 -0.0001
H -2.934 -1.074 2.115 0.0002 0.0001 0.0002
H -1.265 -0.777 5.033 0.0000 -0.0001 0.0004

# C=C[C@H](O)OC/C=C/CO

Energy above the relaxed shape: 0.0187 hartree

22
positions, forces
C -2.365 6.365 1.301 0.0061 -0.0041 -0.0090
C -1.081 5.357 -0.634 0.0066 0.0351 -0.0017
C -1.034 2.632 -1.336 -0.0014 0.0238 -0.0034
O -1.667 2.364 -3.870 -0.0370 0.0111 -0.0253
O -2.656 1.348 0.241 0.0056 -0.0177 0.0115
C -2.301 -1.329 0.078 -0.0391 -0.0131 -0.0499
C 0.033 -2.318 1.161 -0.0016 0.0267 0.0387
C 1.850 -3.413 -0.080 0.0252 -0.0389 -0.0483
C 4.264 -4.405 1.043 -0.0537 -0.0080 0.0521
O 4.556 -7.032 0.824 -0.0126 -0.0175 -0.0001
H -3.458 5.175 2.504 -0.0050 -0.0059 0.0073
H -2.355 8.363 1.717 0.0014 0.0002 -0.0034
H -0.006 6.677 -1.894 -0.0086 -0.0183 0.0114
H 0.886 1.966 -1.287 0.0095 -0.0094 0.0067
H -3.322 3.244 -4.184 0.0326 -0.0171 0.0088
H -4.000 -2.137 0.980 0.0091 0.0036 -0.0014
H -2.416 -1.901 -2.051 0.0022 0.0087 0.0359
H 0.395 -1.882 3.150 -0.0041 -0.0015 -0.0021
H 1.595 -3.946 -2.125 0.0014 0.0101 0.0199
H 4.312 -3.853 3.084 0.0010 -0.0011 -0.0127
H 5.775 -3.619 0.179 0.0501 0.0248 -0.0292
H 3.077 -7.859 1.550 0.0123 0.0085 -0.0059

# O=C(O)C/C=C/C(=O)OC[N+](=O)[O-]

Energy above the relaxed shape: 0.1430 hartree

20
positions, forces
O -2.811 2.591 -6.399 0.0008 0.0186 0.0016
C -2.870 0.364 -6.224 -0.0231 -0.0540 -0.0292
O -4.089 -1.271 -7.973 -0.0408 0.1238 -0.0407
C -1.786 -1.444 -4.416 0.1109 0.0139 -0.0098
C -0.097 -0.224 -2.288 -0.0190 0.0362 -0.1836
C -0.548 -0.835 -0.105 0.0717 0.0754 0.1462
C 0.886 0.830 1.891 -0.0238 -0.0786 0.0222
O 2.562 2.281 1.714 -0.0088 0.0084 -0.0095
O 0.142 -0.235 4.473 -0.0060 0.0065 -0.0784
C 1.516 0.900 6.190 0.0263 0.1110 -0.0013
N 4.082 0.006 6.543 -0.0134 -0.0890 -0.0482
O 5.302 0.752 8.236 0.0324 0.0334 0.0432
O 4.633 -1.800 5.143 0.0092 0.0153 0.0046
H -5.117 0.537 -9.188 0.0431 -0.0851 0.0466
H -3.143 -2.712 -3.796 -0.0236 -0.0232 0.0160
H -0.324 -2.570 -5.711 -0.0331 0.0174 0.0262
H 1.019 1.443 -2.831 0.0021 -0.0158 0.0020
H -1.929 -1.910 0.441 -0.0692 -0.0663 0.0380
H 2.039 3.075 5.640 -0.0215 -0.0462 0.0163
H 0.619 0.874 7.925 -0.0142 -0.0016 0.0380

# C=CC[C@H](NOC)C(=O)O

Energy above the relaxed shape: 0.0068 hartree

21
positions, forces
C -1.078 -2.887 5.311 -0.0006 -0.0001 0.0000
C -0.161 -1.034 3.877 -0.0003 0.0002 -0.0004
C -1.744 0.507 2.111 -0.0002 -0.0003 0.0001
C -0.793 0.335 -0.623 0.0000 -0.0002 0.0006
N 1.638 1.593 -0.802 -0.0004 0.0000 -0.0002
O 2.547 1.185 -3.323 0.0005 -0.0001 -0.0001
C 4.809 -0.234 -3.158 -0.0002 0.0006 0.0001
C -2.725 1.549 -2.355 -0.0040 0.0003 -0.0031
O -2.780 3.765 -2.856 0.0008 0.0015 0.0005
O -4.450 -0.117 -3.197 -0.0418 0.0314 -0.0353
H -3.067 -3.367 5.285 0.0005 0.0000 0.0000
H 0.132 -3.967 6.551 0.0001 -0.0001 0.0002
H 1.835 -0.593 3.923 0.0004 0.0001 0.0001
H -3.704 -0.130 2.189 0.0002 0.0001 -0.0001
H -1.721 2.499 2.665 0.0000 0.0000 0.0000
H -0.547 -1.636 -1.153 0.0001 -0.0002 0.0000
H 1.289 3.485 -0.784 0.0001 -0.0002 0.0001
H 6.243 0.793 -2.095 0.0000 -0.0001 -0.0001
H 5.437 -0.516 -5.093 0.0000 -0.0001 -0.0002
H 4.476 -2.061 -2.262 -0.0001 -0.0002 0.0001
H -5.757 0.926 -4.310 0.0450 -0.0326 0.0377